Effects of one substituent, calculated (gas phase, 298.15 K, from a machine-learned potential, ±0.4 kcal/mol)

Bond dissociation enthalpy:

substituent	molecule	product	bond dissociation enthalpy (kcal/mol)
ethynyl	C#CCC#CC	C#C[CH2] + [C]#CC	110.3
phenyl	CC#CCc1ccccc1	[C]#CC + [CH2]c1ccccc1	110.9
cyano	CC#CCC#N	[C]#CC + [CH2]C#N	114.1
methylthio	CC#CCSC	[C]#CC + [CH2]SC	115.7
mercapto	CC#CCS	[C]#CC + [CH2]S	116.2
methoxy	CC#CCOC	[C]#CC + [CH2]OC	118.9
acetoxy	CC#CCOC(C)=O	[C]#CC + [CH2]OC(C)=O	121.0
fluoro	CC#CCF	[C]#CC + [CH2]F	123.1
ethyl	CC#CCCC	[C]#CC + [CH2]CC	124.3
benzyl	CC#CCCc1ccccc1	[C]#CC + [CH2]Cc1ccccc1	124.7
isopropyl	CC#CCC(C)C	[C]#CC + [CH2]C(C)C	124.9
hydroxymethyl	CC#CCCO	[C]#CC + [CH2]CO	125.6

Deprotonation enthalpy:

substituent	molecule	product	deprotonation enthalpy (kcal/mol)
nitro	CCC#CC[N+](=O)[O-]	CCC#C[CH-][N+](=O)[O-]	342.8
formyl	CCC#CCC=O	CCC#C[CH-]C=O	349.6
acetyl	CCC#CCC(C)=O	CCC#C[CH-]C(C)=O	352.9
methylsulfonyl	CCC#CCS(C)(=O)=O	CCC#C[CH-]S(C)(=O)=O	353.3
carboxy	CCC#CCC(=O)O	CCC#C[CH-]C(=O)O	353.6
cyano	CCC#CCC#N	CCC#C[CH-]C#N	354.1
methoxycarbonyl	CCC#CCC(=O)OC	CCC#C[CH-]C(=O)OC	356.1
carbamoyl	CCC#CCC(N)=O	CCC#C[CH-]C(N)=O	359.1